## Enthalpies of isomers, calculated (gas phase, 298.15 K)

### C16H22N2O6 (±0.3 kcal/mol)

isomer	relative enthalpy (kcal/mol)
O=C(O)/C(=C(/CN[C@H]1CCCCO1)NO)c1cc2c(o1)OCCC2	0.0
O=C(O)/C(=C(\CN[C@H]1CCCCO1)NO)c1cc2c(o1)OCCC2	4.0

### C11H16ClN5O3S4 (±0.3 kcal/mol)

isomer	relative enthalpy (kcal/mol)
O=S(=O)(Nc1nnns1)[C@H]1SCC[C@H]1[C@@H](O)[C@H]1C[C@H]2CSN[C@]21Cl	0.0
O=S(=O)(Nc1nnns1)[C@H]1SCC[C@H]1[C@@H](O)[C@H]1C[C@@H]2CSN[C@@]21Cl	5.6
O=S(=O)(Nc1nnns1)[C@H]1SCC[C@H]1[C@H](O)[C@H]1C[C@H]2CSN[C@@]21Cl	20.6
O=S(=O)(Nc1nnns1)[C@H]1SCC[C@H]1[C@H](O)[C@H]1C[C@@H]2CSN[C@]21Cl	21.8

### C12H16F3N3O2 (±0.9 kcal/mol)

isomer	relative enthalpy (kcal/mol)
OCCc1ccnc(C[C@]2(OC(F)(F)F)CNCN2)c1	0.0
OC(O)(N[C@H]1CCC[C@@H](C(F)(F)F)C1)c1ccnnc1	5.4
CCO[C@H]1NCCN1/C=C/c1c[nH]cc1OC(F)(F)F	26.6
CN(C)C(C)(C)c1nccc(O/C=N/O)c1C(F)(F)F	61.1

### C12H13ClO (±0.2 kcal/mol)

isomer	relative enthalpy (kcal/mol)
C=CCC/C(O)=C/c1ccc(Cl)cc1	0.0
C=CCC/C(O)=C\c1ccc(Cl)cc1	1.7

### C7H9ClO2 (±0.2 kcal/mol)

isomer	relative enthalpy (kcal/mol)
C=C(/C=C/CCl)OC(C)=O	0.0
C=C(/C=C\CCl)OC(C)=O	1.4

### C8H12FNO2 (±0.5 kcal/mol)

isomer	relative enthalpy (kcal/mol)
CC(C)[C@H]1C(=O)NC(=O)[C@@H]1CF	0.0
O=C(O)[C@]12CCC[C@H]1[C@H](F)NC2	6.3
CC(=O)N[C@H]1C[C@H](F)CCC1=O	7.5
C=C[C@H](CF)OC/C=C/C(N)=O	53.8
CCOc1occc1N(C)CF	61.3
C#CO[C@]1(F)C[C@]1(O)CNCC	115.7